**Computed tautomers (gas phase, 298.15 K, machine-learned potential, ±1.7 kJ/mol)**

tautomer A: tautomer B, ΔH (A to B) (kJ/mol), ΔG (A to B) (kJ/mol)
CC1NC(=O)C1CF: CC1N=C(O)C1CF, 66.5, 68.2
CC1NC(=O)C1CF: CC1NC(O)=C1CF, 125.9, 126.0
CC1NC(=O)C1F: CC1NC(O)=C1F, 139.1, 139.2
CC1NC(=O)C1F: CC1N=C(O)C1F, 59.5, 60.6
CC1NC(=O)C1[Si](C)(C)C: CC1NC(O)=C1[Si](C)(C)C, 116.0, 117.4
CC1NC(=O)C1[Si](C)(C)C: CC1N=C(O)C1[Si](C)(C)C, 67.1, 68.1
CCC1C(=O)NC1c1ccc(Cl)cc1: CCC1=C(O)NC1c1ccc(Cl)cc1, 129.1, 127.5
CCC1C(=O)NC1c1ccc(Cl)cc1: CCC1C(O)=NC1c1ccc(Cl)cc1, 65.8, 67.1
CCC1CC(=O)N1: CCC1C=C(O)N1, 132.1, 133.3
CCC1CC(=O)N1: CCC1CC(O)=N1, 64.2, 65.8
CCC1NC(=O)C1N(C)C: CCC1N=C(O)C1N(C)C, 65.7, 66.2
CCC1NC(=O)C1N(C)C: CCC1NC(O)=C1N(C)C, 125.7, 123.9